Computed effects of one substituent (isolated molecules, 298.15 K, ±3 kJ/mol)

**Bond dissociation enthalpy**

substituent: molecule; product; bond dissociation enthalpy (kJ/mol)
methoxy: COCNC(=O)OCCc1ccccc1; COCNC([O])=O + [CH2]Cc1ccccc1; 380.6
vinyl: C=CCNC(=O)OCCc1ccccc1; C=CCNC([O])=O + [CH2]Cc1ccccc1; 379.1
carboxy: O=C(O)CNC(=O)OCCc1ccccc1; [O]C(=O)NCC(=O)O + [CH2]Cc1ccccc1; 384.4
ethynyl: C#CCNC(=O)OCCc1ccccc1; C#CCNC([O])=O + [CH2]Cc1ccccc1; 381.3
cyano: N#CCNC(=O)OCCc1ccccc1; N#CCNC([O])=O + [CH2]Cc1ccccc1; 392.1
H: CNC(=O)OCCc1ccccc1; CNC([O])=O + [CH2]Cc1ccccc1; 378.1
mercapto: O=C(NCS)OCCc1ccccc1; [O]C(=O)NCS + [CH2]Cc1ccccc1; 386.7
chloro: O=C(NCCl)OCCc1ccccc1; [O]C(=O)NCCl + [CH2]Cc1ccccc1; 385.3
acetamido: CC(=O)NCNC(=O)OCCc1ccccc1; CC(=O)NCNC([O])=O + [CH2]Cc1ccccc1; 382.5
hydroxy: O=C(NCO)OCCc1ccccc1; [O]C(=O)NCO + [CH2]Cc1ccccc1; 387.0
isopropyl: CC(C)CNC(=O)OCCc1ccccc1; CC(C)CNC([O])=O + [CH2]Cc1ccccc1; 377.7
cyclopropyl: O=C(NCC1CC1)OCCc1ccccc1; [O]C(=O)NCC1CC1 + [CH2]Cc1ccccc1; 379.8
trifluoromethyl: O=C(NCC(F)(F)F)OCCc1ccccc1; [O]C(=O)NCC(F)(F)F + [CH2]Cc1ccccc1; 387.3
amino: NCNC(=O)OCCc1ccccc1; NCNC([O])=O + [CH2]Cc1ccccc1; 380.9
nitro: O=C(NC[N+](=O)[O-])OCCc1ccccc1; [O]C(=O)NC[N+](=O)[O-] + [CH2]Cc1ccccc1; 392.1
methylthio: CSCNC(=O)OCCc1ccccc1; CSCNC([O])=O + [CH2]Cc1ccccc1; 384.5
acetyl: CC(=O)CNC(=O)OCCc1ccccc1; CC(=O)CNC([O])=O + [CH2]Cc1ccccc1; 380.0
tert-butyl: CC(C)(C)CNC(=O)OCCc1ccccc1; CC(C)(C)CNC([O])=O + [CH2]Cc1ccccc1; 377.9
methyl: CCNC(=O)OCCc1ccccc1; CCNC([O])=O + [CH2]Cc1ccccc1; 378.3
formyl: O=CCNC(=O)OCCc1ccccc1; [O]C(=O)NCC=O + [CH2]Cc1ccccc1; 381.3

trifluoromethyl: FC(F)(F)c1ccnc(Cl)n1; FC(F)(F)c1[c]cnc(Cl)n1 + [H]; 489.2
hydroxymethyl: OCc1ccnc(Cl)n1; OCc1[c]cnc(Cl)n1 + [H]; 483.5
formyl: O=Cc1ccnc(Cl)n1; O=Cc1[c]cnc(Cl)n1 + [H]; 491.1
methoxy: COc1ccnc(Cl)n1; COc1[c]cnc(Cl)n1 + [H]; 489.0
dimethylamino: CN(C)c1ccnc(Cl)n1; CN(C)c1[c]cnc(Cl)n1 + [H]; 474.9
vinyl: C=Cc1ccnc(Cl)n1; C=Cc1[c]cnc(Cl)n1 + [H]; 482.2
mercapto: Sc1ccnc(Cl)n1; Sc1[c]cnc(Cl)n1 + [H]; 484.7
methylthio: CSc1ccnc(Cl)n1; CSc1[c]cnc(Cl)n1 + [H]; 484.3
amino: Nc1ccnc(Cl)n1; Nc1[c]cnc(Cl)n1 + [H]; 482.1
acetamido: CC(=O)Nc1ccnc(Cl)n1; CC(=O)Nc1[c]cnc(Cl)n1 + [H]; 485.5
ethynyl: C#Cc1ccnc(Cl)n1; C#Cc1[c]cnc(Cl)n1 + [H]; 486.1
cyano: N#Cc1ccnc(Cl)n1; N#Cc1[c]cnc(Cl)n1 + [H]; 489.2
phenyl: Clc1nccc(-c2ccccc2)n1; Clc1nc[c]c(-c2ccccc2)n1 + [H]; 476.2
ethyl: CCc1ccnc(Cl)n1; CCc1[c]cnc(Cl)n1 + [H]; 481.5
isopropyl: CC(C)c1ccnc(Cl)n1; CC(C)c1[c]cnc(Cl)n1 + [H]; 481.7
acetyl: CC(=O)c1ccnc(Cl)n1; CC(=O)c1[c]cnc(Cl)n1 + [H]; 490.9
bromo: Clc1nccc(Br)n1; Clc1nc[c]c(Br)n1 + [H]; 487.7
tert-butyl: CC(C)(C)c1ccnc(Cl)n1; CC(C)(C)c1[c]cnc(Cl)n1 + [H]; 477.6
carbamoyl: NC(=O)c1ccnc(Cl)n1; NC(=O)c1[c]cnc(Cl)n1 + [H]; 493.2
acetoxy: CC(=O)Oc1ccnc(Cl)n1; CC(=O)Oc1[c]cnc(Cl)n1 + [H]; 482.5

**Esterification with methanol with CO**

substituent: molecule; product; reaction enthalpy (kJ/mol)
4-chlorophenyl: CC(=O)OC(Cc1ccc(Cl)cc1)C(=O)O; COC(=O)C(Cc1ccc(Cl)cc1)OC(C)=O + O; -23.0
dihydroxyboryl: CC(=O)OC(CB(O)O)C(=O)O; COC(=O)C(CB(O)O)OC(C)=O + O; -24.3
H: CC(=O)OC(C)C(=O)O; COC(=O)C(C)OC(C)=O + O; -21.9
2-furyl: CC(=O)OC(Cc1ccco1)C(=O)O; COC(=O)C(Cc1ccco1)OC(C)=O + O; -22.5
methoxycarbonyl: COC(=O)CC(OC(C)=O)C(=O)O; COC(=O)CC(OC(C)=O)C(=O)OC + O; -25.0
2-hydroxyethyl: CC(=O)OC(CCCO)C(=O)O; COC(=O)C(CCCO)OC(C)=O + O; -20.5